Proton affinities (calculated, isolated molecules, 298.15 K, ±0.02 eV)

N#CC1CCC(=O)C(O)C1

ion formed: atom | proton affinity (eV)
N#CC1CCC(=[OH+])C(O)C1: O | 8.503
[NH+]#CC1CCC(=O)C(O)C1: N | 8.087
N#CC1CCC(=O)C([OH2+])C1: O | 8.063

N#CC1CCC(=O)CC1

N#CC1CCC(=[OH+])CC1: O | 8.388
[NH+]#CC1CCC(=O)CC1: N | 8.135

NC(=O)C1CC(Br)CCC1=O

NC(=[OH+])C1CC(Br)CCC1=O: O | 9.220

NC(=O)C1CC(C2CC2)CCC1=O

NC(=[OH+])C1CC(C2CC2)CCC1=O: O | 9.495

NC(=O)C1CC(Cc2ccccc2)CCC1=O

NC(=[OH+])C1CC(Cc2ccccc2)CCC1=O: O | 9.378

NC(=O)C1CC(Cl)CCC1=O

NC(=[OH+])C1CC(Cl)CCC1=O: O | 9.229

NC(=O)C1CC(F)CCC1=O

NC(=[OH+])C1CC(F)CCC1=O: O | 9.356

NC(=O)C1CC(N)CCC1=O

NC(=O)C1CC([NH3+])CCC1=O: N | 10.015
NC(=[OH+])C1CC(N)CCC1=O: O | 9.473

NC(=O)C1CC(O)CCC1=O

NC(=[OH+])C1CC(O)CCC1=O: O | 9.503

NC(=O)C1CC(S)CCC1=O

NC(=[OH+])C1CC(S)CCC1=O: O | 9.396
NC(=O)C1CC(S)CCC1=[OH+]: O | 8.534
NC(=O)C1CC([SH2+])CCC1=O: S | 8.328

NC(=O)C1CCC(=O)C(C(=O)O)C1

NC(=O)C1CCC(=[OH+])C(C(=O)O)C1: O | 9.235
NC(=[OH+])C1CCC(=O)C(C(=O)O)C1: O | 9.031

NC(=O)C1CCC(=O)C(C(F)(F)F)C1

NC(=[OH+])C1CCC(=O)C(C(F)(F)F)C1: O | 8.805